# Reaction energies, calculated (isolated molecules, 298.15 K, from a machine-learned potential, ±0.9 kcal/mol)

reaction,ΔH (kcal/mol),ΔG (kcal/mol)
O=CCC(COC(F)(F)F)c1ccccc1 + hydrogen cyanide (C#N) ⇌ N#CC(O)CC(COC(F)(F)F)c1ccccc1,-13.6,-2.6
O=CCC(COC(F)(F)F)c1ccccc1 + water (O) ⇌ OC(O)CC(COC(F)(F)F)c1ccccc1,-7.8,3.4